Electron affinities of radicals, computed (isolated molecules, 298.15 K, ±0.4 kcal/mol)

{"radical": "N=C(S)CCC[O]", "anion": "N=C(S)CCC[O-]", "electron_affinity_kcal_per_mol": 60.1}
{"radical": "N=C([O])Cc1ccco1", "anion": "N=C([O-])Cc1ccco1", "electron_affinity_kcal_per_mol": 69.8}
{"radical": "N=C([S])CCCO", "anion": "N=C([S-])CCCO", "electron_affinity_kcal_per_mol": 71.9}
{"radical": "N=C([O])C[N+](=O)[O-]", "anion": "N=C([O-])C[N+](=O)[O-]", "electron_affinity_kcal_per_mol": 82.8}